**Electron affinities of radicals (calculated, gas phase, 298.15 K, machine-learned potential, ±2 kJ/mol)**

radical,anion,electron affinity (kJ/mol)
CCc1cocc1C[NH],CCc1cocc1C[NH-],101
CCc1cocc1[NH],CCc1cocc1[NH-],116
[CH2]C(=O)Nc1cocc1CC,[CH2-]C(=O)Nc1cocc1CC,173
CCc1cocc1[N]C(C)=O,CCc1cocc1[N-]C(C)=O,247
CCc1cocc1C([NH])=O,CCc1cocc1C([NH-])=O,293